## Enthalpies of isomers of C10H13NO (calculated, gas phase, 298.15 K, machine-learned potential, ±0.2 kcal/mol)

isomer: enthalpy above the lowest of these (kcal/mol)
COC/C=C/C=C/C=C/CC#N: 0.0
COC/C=C/C=C\C=C\CC#N: 0.8
COC/C=C/C=C/C=C\CC#N: 1.2
COC/C=C/C=C\C=C/CC#N: 2.8